## Computed conformers (gas phase, atoms numbered as in the SMILES, hydrogens last, from a machine-learned potential, ±0.1 kcal/mol)

### Cc1noc(NC(=O)C[C@H](OC(F)(F)F)C(F)F)n1

| conformer | shape | relative energy (kcal/mol) |
| --- | --- | --- |
| 1 | O4-C5-N6-C7 -178°; C5-N6-C7-O8 178°; N6-C7-C9-C10 -173°; C7-C9-C10-O11 63°; C9-C10-O11-C12 103° | 0.00 |
| 2 | O4-C5-N6-C7 172°; C5-N6-C7-O8 -174°; N6-C7-C9-C10 73°; C7-C9-C10-O11 173°; C9-C10-O11-C12 100° | 1.34 |
| 3 | O4-C5-N6-C7 -178°; C5-N6-C7-O8 -177°; N6-C7-C9-C10 168°; C7-C9-C10-O11 -72°; C9-C10-O11-C12 149° | 1.59 |
| 4 | O4-C5-N6-C7 -6°; C5-N6-C7-O8 176°; N6-C7-C9-C10 -166°; C7-C9-C10-O11 -152°; C9-C10-O11-C12 125° | 2.05 |
| 5 | O4-C5-N6-C7 -1°; C5-N6-C7-O8 174°; N6-C7-C9-C10 -168°; C7-C9-C10-O11 -155°; C9-C10-O11-C12 102° | 2.29 |

### Cc1noc(S(=O)(=O)c2cnnn2CCO)n1

| conformer | shape | relative energy (kcal/mol) |
| --- | --- | --- |
| 1 | O4-C5-S6-O7 -137°; C5-S6-C9-C10 -98°; N12-N13-C14-C15 -81°; N13-C14-C15-O16 -53°; C14-C15-O16-H26 -51°; hydrogen bond O16-H···O7 2.10 Å | 0.00 |
| 2 | O4-C5-S6-O7 -98°; C5-S6-C9-C10 -101°; N12-N13-C14-C15 -14°; N13-C14-C15-O16 70°; C14-C15-O16-H26 -71°; hydrogen bond O16-H···N12 2.18 Å | 0.05 |
| 3 | O4-C5-S6-O7 -141°; C5-S6-C9-C10 -99°; N12-N13-C14-C15 2°; N13-C14-C15-O16 65°; C14-C15-O16-H26 -75°; hydrogen bond O16-H···N12 2.23 Å | 0.14 |
| 4 | O4-C5-S6-O7 17°; C5-S6-C9-C10 -102°; N12-N13-C14-C15 50°; N13-C14-C15-O16 -74°; C14-C15-O16-H26 56°; hydrogen bond O16-H···N12 2.14 Å | 0.24 |

### Cc1noc(S(=O)(=O)c2nnsc2OC(F)(F)F)n1

| conformer | shape | relative energy (kcal/mol) |
| --- | --- | --- |
| 1 | O4-C5-S6-O7 -52°; C5-S6-C9-N10 101°; S12-C13-O14-C15 -28°; C13-O14-C15-F16 -179° | 0.00 |
| 2 | O4-C5-S6-O7 79°; C5-S6-C9-N10 98°; S12-C13-O14-C15 35°; C13-O14-C15-F16 59° | 0.01 |
| 3 | O4-C5-S6-O7 53°; C5-S6-C9-N10 -97°; S12-C13-O14-C15 -41°; C13-O14-C15-F16 -179° | 0.02 |
| 4 | O4-C5-S6-O7 -85°; C5-S6-C9-N10 -94°; S12-C13-O14-C15 19°; C13-O14-C15-F16 59° | 0.05 |

### Cc1nocc1S(=O)(=O)N[C@H]1CCC[C@H]1O[C@@](C)(F)Cl

| conformer | shape | relative energy (kcal/mol) |
| --- | --- | --- |
| 1 | C5-C6-S7-O8 16°; C6-S7-N10-C11 68°; S7-N10-C11-C12 99°; C14-C15-O16-C17 -150°; C15-O16-C17-C18 -174° | 0.00 |
| 2 | C5-C6-S7-O8 -3°; C6-S7-N10-C11 84°; S7-N10-C11-C12 87°; C14-C15-O16-C17 -115°; C15-O16-C17-C18 180° | 0.56 |
| 3 | C5-C6-S7-O8 0°; C6-S7-N10-C11 86°; S7-N10-C11-C12 104°; C14-C15-O16-C17 -150°; C15-O16-C17-C18 -177° | 1.01 |
| 4 | C5-C6-S7-O8 128°; C6-S7-N10-C11 96°; S7-N10-C11-C12 101°; C14-C15-O16-C17 -115°; C15-O16-C17-C18 180° | 1.83 |
| 5 | C5-C6-S7-O8 -4°; C6-S7-N10-C11 -114°; S7-N10-C11-C12 160°; C14-C15-O16-C17 -112°; C15-O16-C17-C18 -178° | 2.11 |

### Cc1nocc1S(=O)(=O)N[C@H]1CCC[C@@H]1O[C@](C)(F)Cl

| conformer | shape | relative energy (kcal/mol) |
| --- | --- | --- |
| 1 | C5-C6-S7-O8 -14°; C6-S7-N10-C11 77°; S7-N10-C11-C12 119°; C14-C15-O16-C17 120°; C15-O16-C17-C18 180° | 0.00 |
| 2 | C5-C6-S7-O8 4°; C6-S7-N10-C11 89°; S7-N10-C11-C12 116°; C14-C15-O16-C17 111°; C15-O16-C17-C18 -180° | 0.01 |
| 3 | C5-C6-S7-O8 3°; C6-S7-N10-C11 84°; S7-N10-C11-C12 153°; C14-C15-O16-C17 148°; C15-O16-C17-C18 175° | 1.00 |
| 4 | C5-C6-S7-O8 -25°; C6-S7-N10-C11 56°; S7-N10-C11-C12 82°; C14-C15-O16-C17 151°; C15-O16-C17-C18 172° | 1.43 |
| 5 | C5-C6-S7-O8 -105°; C6-S7-N10-C11 104°; S7-N10-C11-C12 -55°; C14-C15-O16-C17 169°; C15-O16-C17-C18 -175° | 3.37 |

### Cc1nocc1S(=O)(=O)N[C@H]1CCC[C@@H]1O[C@@](C)(F)Cl

| conformer | shape | relative energy (kcal/mol) |
| --- | --- | --- |
| 1 | C5-C6-S7-O8 17°; C6-S7-N10-C11 67°; S7-N10-C11-C12 112°; C14-C15-O16-C17 100°; C15-O16-C17-C18 -174° | 0.00 |
| 2 | C5-C6-S7-O8 132°; C6-S7-N10-C11 91°; S7-N10-C11-C12 165°; C14-C15-O16-C17 116°; C15-O16-C17-C18 -176° | 2.05 |
| 3 | C5-C6-S7-O8 -94°; C6-S7-N10-C11 93°; S7-N10-C11-C12 99°; C14-C15-O16-C17 88°; C15-O16-C17-C18 -173° | 2.36 |
| 4 | C5-C6-S7-O8 -90°; C6-S7-N10-C11 93°; S7-N10-C11-C12 101°; C14-C15-O16-C17 93°; C15-O16-C17-C18 -172° | 2.55 |
| 5 | C5-C6-S7-O8 -145°; C6-S7-N10-C11 -60°; S7-N10-C11-C12 161°; C14-C15-O16-C17 156°; C15-O16-C17-C18 -54° | 4.26 |